Calculated enthalpies of isomers (gas phase, 298.15 K)

C14H12N2 (±1.1 kJ/mol):

isomer: ΔH relative to the lowest isomer listed (kJ/mol)
C#C/C=C/N[C@H](C=C)c1ccc(C#N)cc1: 6.5
C#C/C=C\N[C@H](C=C)c1ccc(C#N)cc1: 0.0

C5H9NOS (±1.5 kJ/mol):

COCSCCC#N: 43.6
C1C[C@H]2SCN[C@H]2O1: 0.0

C8H18BNO2 (±0.9 kJ/mol):

CN[C@H]1CCCCC[C@@H]1B(O)O: 18.1
CN[C@H]1CCCCC[C@H]1B(O)O: 0.0

C9H17NO2 (±2 kJ/mol):

CO/C(C[C@H]1CO1)=N/CC(C)C: 119.7
CCC/N=C(\CCC(C)=O)OC: 0.0
COCC/N=C(\CC1CC1)OC: 152.5
CO/C(CCO)=N/CC1CCC1: 101.9

C13H22BNO4 (±1.2 kJ/mol):

C#C[C@H]1[C@@H](B(O)O)CCCC[C@@]1(C)C(=O)OCNC: 0.0
C#C[C@H]1[C@H](B(O)O)CCCC[C@@]1(C)C(=O)OCNC: 5.2
C#C[C@H]1[C@@H](B(O)O)CCCC[C@]1(C)C(=O)OCNC: 5.5
C#C[C@H]1[C@H](B(O)O)CCCC[C@]1(C)C(=O)OCNC: 22.6

C9H14O (±0.8 kJ/mol):

C=C[C@H]1C=CCC[C@H]1OC: 0.9
C=C[C@H]1C=CCC[C@@H]1OC: 0.0

C8H11F3S (±0.9 kJ/mol):

C[C@]12C[C@@]1(C(F)(F)F)CC[C@@H]2S: 6.2
C[C@]12C[C@@]1(C(F)(F)F)CC[C@H]2S: 0.0

C10H7FN4O2 (±3 kJ/mol):

CC(=O)Cc1cc2n[nH]nc2c(F)c1OC#N: 0.0
COC(=O)n1c(F)nnc1C#Cn1cccc1: 79.9